Acidities, computed (isolated molecules, 298.15 K, from a machine-learned potential, ±0.5 kcal/mol)

CN=C(C)CC(=O)O:

ion formed: atom; deprotonation enthalpy (kcal/mol)
CN=C(C)CC(=O)[O-]: O; 340.6
CN=C(C)[CH-]C(=O)O: C; 345.2

CN=C(C)CC(C)=O:

CN=C(C)[CH-]C(C)=O: C; 346.5
[CH2-]C(=O)CC(C)=NC: C; 360.9

CN=C(C)CCO:

CN=C(C)CC[O-]: O; 372.2